## Bonds broken and formed, calculated (isolated molecules, 298.15 K, bond dissociation enthalpies in kJ/mol, from a machine-learned potential, ±2 kJ/mol)

CC(C)COC[N+](=O)[O-] + [H][H] (hydrogen) -> C[N+](=O)[O-] (nitromethane) + CC(C)CO; broken C-O in CC(C)COC[N+](=O)[O-] 364.1, H-H in [H][H] (hydrogen) 435.4; formed C-H in C[N+](=O)[O-] (nitromethane) 422.7, O-H in CC(C)CO 437.0; ΔH 799.5 - 859.7 = -60.2 kJ/mol